Electron affinities of radicals (computed, isolated molecules, 298.15 K, from a machine-learned potential, ±1.9 kJ/mol)

{"radical": "CC(C)(C)CC([NH])=N", "anion": "CC(C)(C)CC(=N)[NH-]", "electron_affinity_kj_per_mol": 207.8}